Heats of reaction (computed, gas phase, 298.15 K, ±0.02 eV):

reaction: reaction enthalpy (eV)
- COc1cc[nH]c1F + chlorine, ClCl = COc1c(Cl)c[nH]c1F + hydrogen chloride, Cl: -1.123
- COc1cc[nH]c1F + chlorine, ClCl = COc1cc(Cl)[nH]c1F + hydrogen chloride, Cl: -1.138
- OCC(F)Cl + chlorine, ClCl = OC(Cl)C(F)Cl + hydrogen chloride, Cl: -1.309
- OCC(F)Cl + chlorine, ClCl = OCC(F)(Cl)Cl + hydrogen chloride, Cl: -1.153
- isopropenylcyclopentane, C=C(C)C1CCCC1 + bromine, BrBr = CC(Br)(CBr)C1CCCC1: -1.344
- isopropenylcyclopentane, C=C(C)C1CCCC1 + water, O = CC(CO)C1CCCC1: -0.270
- O=C[SiH2]C[N+](=O)[O-] + 3 hydrogen, [H][H] = NC[SiH2]C=O + 2 water, O: -4.462
- O=C[SiH2]C[N+](=O)[O-] + chlorine, ClCl = O=C[SiH2]C(Cl)[N+](=O)[O-] + hydrogen chloride, Cl: -0.971
- Nc1ccc(S)[nH]1 + chlorine, ClCl = Nc1[nH]c(S)cc1Cl + hydrogen chloride, Cl: -1.222
- Nc1ccc(S)[nH]1 + nitric acid, O[N+](=O)[O-] = Nc1cc([N+](=O)[O-])c(S)[nH]1 + water, O: -1.337
- C=CCOC=CSC + hydrogen chloride, Cl = CSC=COCC(C)Cl: -0.721
- C=CCOC=CSC + bromine, BrBr = C=CCOC(Br)C(Br)SC: -1.138
- CC(S)CC#N + chlorine, ClCl = N#CCC(S)CCl + hydrogen chloride, Cl: -1.196
- CC(S)CC#N + methane, C = hydrogen cyanide, C#N + CCC(C)S: 0.419
- O=[N+]([O-])c1csc(O)n1 + chlorine, ClCl = O=[N+]([O-])c1nc(O)sc1Cl + hydrogen chloride, Cl: -0.879
- O=[N+]([O-])c1csc(O)n1 + 3 hydrogen, [H][H] = Nc1csc(O)n1 + 2 water, O: -4.966
- CN(C)CC(O)CS = CN(C)CC(=O)CS + hydrogen, [H][H]: 0.778
- CN(C)CC(O)CS + chlorine, ClCl = CN(C)CC(O)(Cl)CS + hydrogen chloride, Cl: -1.474
- FC(F)C1CCCCN1 + methane, C = CC1CCCCN1 + FCF: 0.339
- FC(F)C1CCCCN1 + chlorine, ClCl = FC(F)C1CCCC(Cl)N1 + hydrogen chloride, Cl: -1.604
- propanal, CCC=O + chlorine, ClCl = CC(Cl)C=O + hydrogen chloride, Cl: -1.218
- propanal, CCC=O + methylamine, CN = CCC=NC + water, O: -0.174
- Fc1ccnc(Br)c1 + nitric acid, O[N+](=O)[O-] = O=[N+]([O-])c1cnc(Br)cc1F + water, O: -0.876
- Fc1ccnc(Br)c1 + chlorine, ClCl = Fc1ccnc(Br)c1Cl + hydrogen chloride, Cl: -1.046